Length of the C-S bond by substituent, computed (isolated molecules)

substituent	molecule	length of the C-S bond (Å)
nitro	O=[N+]([O-])CNS(=O)(=O)c1cccc(CO)c1	1.755
bromo	O=S(=O)(NCBr)c1cccc(CO)c1	1.758
hydroxy	O=S(=O)(NCO)c1cccc(CO)c1	1.759
chloro	O=S(=O)(NCCl)c1cccc(CO)c1	1.759
trifluoromethyl	O=S(=O)(NCC(F)(F)F)c1cccc(CO)c1	1.761
ethynyl	C#CCNS(=O)(=O)c1cccc(CO)c1	1.762
formyl	O=CCNS(=O)(=O)c1cccc(CO)c1	1.763
methoxycarbonyl	COC(=O)CNS(=O)(=O)c1cccc(CO)c1	1.764
methylthio	CSCNS(=O)(=O)c1cccc(CO)c1	1.764
acetyl	CC(=O)CNS(=O)(=O)c1cccc(CO)c1	1.765
vinyl	C=CCNS(=O)(=O)c1cccc(CO)c1	1.765
mercapto	O=S(=O)(NCS)c1cccc(CO)c1	1.765
dimethylamino	CN(C)CNS(=O)(=O)c1cccc(CO)c1	1.766
methyl	CCNS(=O)(=O)c1cccc(CO)c1	1.766
isopropyl	CC(C)CNS(=O)(=O)c1cccc(CO)c1	1.766
cyclopropyl	O=S(=O)(NCC1CC1)c1cccc(CO)c1	1.767
H	CNS(=O)(=O)c1cccc(CO)c1	1.767
aminomethyl	NCCNS(=O)(=O)c1cccc(CO)c1	1.767
carbamoyl	NC(=O)CNS(=O)(=O)c1cccc(CO)c1	1.768
carboxy	O=C(O)CNS(=O)(=O)c1cccc(CO)c1	1.769